**Bond dissociation enthalpies (calculated, isolated molecules, 298.15 K, ±1.9 kJ/mol)**

Nc1ccc(O)cn1

bond  radicals formed        bond dissociation enthalpy (kJ/mol)
C-H   Nc1c[c]c(O)cn1 + [H]   473.6
C-H   Nc1[c]cc(O)cn1 + [H]   471.6
C-O   Nc1cc[c]cn1 + [OH]     462.3
C-H   Nc1ccc(O)[c]n1 + [H]   446.5
C-N   [NH2] + Oc1cc[c]nc1    435.3
N-H   [NH]c1ccc(O)cn1 + [H]  383.3
O-H   Nc1ccc([O])cn1 + [H]   339.1

Nc1ccc(S)nc1

bond  radicals formed        bond dissociation enthalpy (kJ/mol)
C-H   Nc1c[c]c(S)nc1 + [H]   473.6
C-H   Nc1[c]cc(S)nc1 + [H]   471.7
C-H   Nc1[c]nc(S)cc1 + [H]   448.4
C-N   [NH2] + Sc1cc[c]cn1    436.1
N-H   [NH]c1ccc(S)nc1 + [H]  372.1
C-S   Nc1cc[c]nc1 + [SH]     356.1
S-H   Nc1ccc([S])nc1 + [H]   342.1